Bonds broken and formed (computed, isolated molecules, 298.15 K, bond dissociation enthalpies in kJ/mol, machine-learned potential, ±2 kJ/mol)

3-(4-chlorophenyl)pyridine (Clc1ccc(-c2cccnc2)cc1) + hydrogen sulfide (S) -> 3-mercaptopyridine (Sc1cccnc1) + chlorobenzene (Clc1ccccc1)
Broken: C-C in 3-(4-chlorophenyl)pyridine (Clc1ccc(-c2cccnc2)cc1) 497.2, S-H in hydrogen sulfide (S) 380.5
Formed: C-S in 3-mercaptopyridine (Sc1cccnc1) 367.2, C-H in chlorobenzene (Clc1ccccc1) 474.5
ΔH = 877.7 - 841.7 = 36.0 kJ/mol